Conformers (computed, gas phase, atoms numbered as in the SMILES, hydrogens last, ±0.004 eV):

C=C[C@H](Br)OC(=O)COC(C)=O

conformer: shape | energy above the lowest (eV)
1: C1-C2-C3-Br4 -114°; C2-C3-O5-C6 -156°; C3-O5-C6-O7 3°; O5-C6-C8-O9 -169°; C6-C8-O9-C10 70° | 0.000
2: C1-C2-C3-Br4 -113°; C2-C3-O5-C6 -155°; C3-O5-C6-O7 3°; O5-C6-C8-O9 180°; C6-C8-O9-C10 -75° | 0.023
3: C1-C2-C3-Br4 -115°; C2-C3-O5-C6 -155°; C3-O5-C6-O7 -2°; O5-C6-C8-O9 -17°; C6-C8-O9-C10 -67° | 0.035
4: C1-C2-C3-Br4 -8°; C2-C3-O5-C6 -151°; C3-O5-C6-O7 4°; O5-C6-C8-O9 -166°; C6-C8-O9-C10 69° | 0.049

C=C[C@H](Br)OC(=O)C[SiH3]

1: C1-C2-C3-Br4 121°; C2-C3-O5-C6 -157°; C3-O5-C6-O7 5°; O5-C6-C8-Si9 85° | 0.000
2: C1-C2-C3-Br4 -113°; C2-C3-O5-C6 -155°; C3-O5-C6-O7 3°; O5-C6-C8-Si9 -86° | 0.016
3: C1-C2-C3-Br4 -113°; C2-C3-O5-C6 -157°; C3-O5-C6-O7 3°; O5-C6-C8-Si9 -164° | 0.060
4: C1-C2-C3-Br4 -112°; C2-C3-O5-C6 -156°; C3-O5-C6-O7 3°; O5-C6-C8-Si9 -176° | 0.062
5: C1-C2-C3-Br4 121°; C2-C3-O5-C6 -156°; C3-O5-C6-O7 3°; O5-C6-C8-Si9 -176° | 0.062

C=C[C@H](Br)OC(=O)Cc1ccc(Cl)cc1

1: C1-C2-C3-Br4 125°; C2-C3-O5-C6 -151°; C3-O5-C6-O7 2°; O5-C6-C8-C9 -54°; C6-C8-C9-C10 -84° | 0.000
2: C1-C2-C3-Br4 -114°; C2-C3-O5-C6 -158°; C3-O5-C6-O7 6°; O5-C6-C8-C9 84°; C6-C8-C9-C10 79° | 0.010
3: C1-C2-C3-Br4 -113°; C2-C3-O5-C6 -157°; C3-O5-C6-O7 0°; O5-C6-C8-C9 -81°; C6-C8-C9-C10 -89° | 0.019
4: C1-C2-C3-Br4 -113°; C2-C3-O5-C6 -158°; C3-O5-C6-O7 3°; O5-C6-C8-C9 -179°; C6-C8-C9-C10 93° | 0.037
5: C1-C2-C3-Br4 121°; C2-C3-O5-C6 -157°; C3-O5-C6-O7 4°; O5-C6-C8-C9 -179°; C6-C8-C9-C10 86° | 0.039